## Computed enthalpies of homolysis of CC(=O)OC(CN)CO (gas phase, 298.15 K, ±2 kJ/mol)

bond	radicals formed	enthalpy of homolysis (kJ/mol)
C-C	CC(=O)O[CH]CO + [CH2]N	352
C-N	[CH2]C(CO)OC(C)=O + amino radical, [NH2]	367
C-C	CC(=O)O[CH]CN + [CH2]O	372
C-H	CC(=O)OC([CH]N)CO + hydrogen atom, [H]	378
C-O	CC([O])=O + NC[CH]CO	379
C-H	CC(=O)OC([CH]O)CN + hydrogen atom, [H]	386
C-C	methyl radical, [CH3] + NCC(CO)O[C]=O	395
C-O	[CH2]C(CN)OC(C)=O + hydroxyl radical, [OH]	404
C-H	CC(=O)O[C](CN)CO + hydrogen atom, [H]	415
C-H	[CH2]C(=O)OC(CN)CO + hydrogen atom, [H]	415
C-O	acetyl radical, C[C]=O + NCC([O])CO	418
N-H	CC(=O)OC(C[NH])CO + hydrogen atom, [H]	421
O-H	CC(=O)OC(CN)C[O] + hydrogen atom, [H]	448